Calculated effects of one substituent (isolated molecules, 298.15 K, machine-learned potential, ±2 kJ/mol)

Bond dissociation enthalpy:

| substituent | molecule | product | bond dissociation enthalpy (kJ/mol) |
| --- | --- | --- | --- |
| 2-hydroxyethyl | CS(=O)(=O)C(CCO)c1ccccc1 | CS(=O)(=O)C(CCO)c1c[c]ccc1 + [H] | 468 |
| trimethylsilyl | C[Si](C)(C)C(c1ccccc1)S(C)(=O)=O | C[Si](C)(C)C(c1c[c]ccc1)S(C)(=O)=O + [H] | 472 |
| benzyl | CS(=O)(=O)C(Cc1ccccc1)c1ccccc1 | CS(=O)(=O)C(Cc1ccccc1)c1c[c]ccc1 + [H] | 472 |
| carboxymethyl | CS(=O)(=O)C(CC(=O)O)c1ccccc1 | CS(=O)(=O)C(CC(=O)O)c1c[c]ccc1 + [H] | 473 |
| H | CS(=O)(=O)Cc1ccccc1 | CS(=O)(=O)Cc1c[c]ccc1 + [H] | 473 |
| acetamido | CC(=O)NC(c1ccccc1)S(C)(=O)=O | CC(=O)NC(c1c[c]ccc1)S(C)(=O)=O + [H] | 473 |
| mercapto | CS(=O)(=O)C(S)c1ccccc1 | CS(=O)(=O)C(S)c1c[c]ccc1 + [H] | 473 |

Deprotonation enthalpy:

| substituent | molecule | product | deprotonation enthalpy (kJ/mol) |
| --- | --- | --- | --- |
| carboxy | COC(=O)c1ccc(C(=O)O)[nH]1 | COC(=O)c1ccc(C(=O)O)[n-]1 | 1389 |
| chloro | COC(=O)c1ccc(Cl)[nH]1 | COC(=O)c1ccc(Cl)[n-]1 | 1417 |
| hydroxymethyl | COC(=O)c1ccc(CO)[nH]1 | COC(=O)c1ccc(CO)[n-]1 | 1429 |
| phenyl | COC(=O)c1ccc(-c2ccccc2)[nH]1 | COC(=O)c1ccc(-c2ccccc2)[n-]1 | 1431 |
| benzyl | COC(=O)c1ccc(Cc2ccccc2)[nH]1 | COC(=O)c1ccc(Cc2ccccc2)[n-]1 | 1448 |
| amino | COC(=O)c1ccc(N)[nH]1 | COC(=O)c1ccc(N)[n-]1 | 1454 |
| tert-butyl | COC(=O)c1ccc(C(C)(C)C)[nH]1 | COC(=O)c1ccc(C(C)(C)C)[n-]1 | 1454 |
| H | COC(=O)c1ccc[nH]1 | COC(=O)c1ccc[n-]1 | 1462 |

Proton affinity:

| substituent | molecule | product | proton affinity (kJ/mol) |
| --- | --- | --- | --- |
| fluoro | O=P(O)(O)OCC(O)F | OC(F)COP(O)(O)=[OH+] | 864 |
| trifluoromethyl | O=P(O)(O)OCC(O)C(F)(F)F | OC(COP(O)(O)=[OH+])C(F)(F)F | 864 |
| hydroxy | O=P(O)(O)OCC(O)O | OC(O)COP(O)(O)=[OH+] | 874 |
| 4-cyanophenyl | N#Cc1ccc(C(O)COP(=O)(O)O)cc1 | N#Cc1ccc(C(O)COP(O)(O)=[OH+])cc1 | 877 |
| isopropenyl | C=C(C)C(O)COP(=O)(O)O | C=C(C)C(O)COP(O)(O)=[OH+] | 896 |
| carboxymethyl | O=C(O)CC(O)COP(=O)(O)O | O=C(O)CC(O)COP(O)(O)=[OH+] | 902 |
| phenyl | O=P(O)(O)OCC(O)c1ccccc1 | OC(COP(O)(O)=[OH+])c1ccccc1 | 905 |
| methoxymethyl | COCC(O)COP(=O)(O)O | COCC(O)COP(O)(O)=[OH+] | 917 |